Conformers (computed, isolated molecules, atoms numbered as in the SMILES, hydrogens last, ±0.004 eV)

**COc1c(/C=N\O)c(NO)c(S)c(O[C@H]2C[N@]2P(C)C)c1C(=O)O**

conformer: shape | relative energy (eV)
- 1: C1-O2-C3-C4 149°; C3-C4-C5-N6 -125°; C5-N6-O7-H29 173°; C4-C8-N9-O10 32°; C8-N9-O10-H31 -105°; hydrogen bond O10-H···O7 2.28 Å | 0.000
- 2: C1-O2-C3-C4 -90°; C3-C4-C5-N6 91°; C5-N6-O7-H29 179°; C4-C8-N9-O10 60°; C8-N9-O10-H31 -113° | 0.069
- 3: C1-O2-C3-C4 -81°; C3-C4-C5-N6 126°; C5-N6-O7-H29 -173°; C4-C8-N9-O10 -34°; C8-N9-O10-H31 105°; hydrogen bond O10-H···O7 2.20 Å | 0.157
- 4: C1-O2-C3-C4 -100°; C3-C4-C5-N6 -126°; C5-N6-O7-H29 171°; C4-C8-N9-O10 33°; C8-N9-O10-H31 -105°; hydrogen bond O10-H···O7 2.18 Å | 0.171

**CC(=O)C/C=C/[S@](C)=O**

- 1: C1-C2-C4-C5 74°; C2-C4-C5-C6 106°; C5-C6-S7-C8 118° | 0.000
- 2: C1-C2-C4-C5 -66°; C2-C4-C5-C6 -110°; C5-C6-S7-C8 118° | 0.005
- 3: C1-C2-C4-C5 -167°; C2-C4-C5-C6 5°; C5-C6-S7-C8 118° | 0.013
- 4: C1-C2-C4-C5 180°; C2-C4-C5-C6 -124°; C5-C6-S7-C8 -119° | 0.042
- 5: C1-C2-C4-C5 -176°; C2-C4-C5-C6 -121°; C5-C6-S7-C8 -116° | 0.043

**CS(=O)(=O)CN(C=O)CC#N**

- 1: C1-S2-C5-N6 71°; S2-C5-N6-C7 -99°; C5-N6-C7-O8 5°; C5-N6-C9-C10 67° | 0.000
- 2: C1-S2-C5-N6 -65°; S2-C5-N6-C7 106°; C5-N6-C7-O8 178°; C5-N6-C9-C10 -65° | 0.074
- 3: C1-S2-C5-N6 59°; S2-C5-N6-C7 -105°; C5-N6-C7-O8 0°; C5-N6-C9-C10 -110° | 0.095
- 4: C1-S2-C5-N6 -174°; S2-C5-N6-C7 -92°; C5-N6-C7-O8 177°; C5-N6-C9-C10 58° | 0.097

**C#C[C@H]1CCOCC[C@H]1C(=O)Nc1cnnc2ncccc12**

- 1: C8-C9-C10-O11 0°; C9-C10-N12-C13 178°; C10-N12-C13-C14 -23° | 0.000
- 2: C8-C9-C10-O11 4°; C9-C10-N12-C13 179°; C10-N12-C13-C14 -9° | 0.003
- 3: C8-C9-C10-O11 -97°; C9-C10-N12-C13 -177°; C10-N12-C13-C14 2° | 0.017
- 4: C8-C9-C10-O11 -136°; C9-C10-N12-C13 179°; C10-N12-C13-C14 3°; hydrogen bond N12-H···O6 1.93 Å | 0.017
- 5: C8-C9-C10-O11 -105°; C9-C10-N12-C13 -179°; C10-N12-C13-C14 -10° | 0.049

**C#C[C@H]1CCOCC[C@@H]1C(=O)Nc1cnnc2ncccc12**

- 1: C8-C9-C10-O11 -16°; C9-C10-N12-C13 176°; C10-N12-C13-C14 -1° | 0.000
- 2: C8-C9-C10-O11 7°; C9-C10-N12-C13 -179°; C10-N12-C13-C14 2° | 0.033
- 3: C8-C9-C10-O11 103°; C9-C10-N12-C13 180°; C10-N12-C13-C14 11°; hydrogen bond N12-H···O6 1.96 Å | 0.036
- 4: C8-C9-C10-O11 -11°; C9-C10-N12-C13 177°; C10-N12-C13-C14 4° | 0.041